# Electron affinities of radicals, computed (isolated molecules, 298.15 K, from a machine-learned potential, ±1.9 kJ/mol)

radical	anion	electron affinity (kJ/mol)
Oc1cncc([S])c1	Oc1cncc([S-])c1	258
[O]c1cncc(S)c1	[O-]c1cncc(S)c1	268